Computed isomers of C17H24F2N2OS (gas phase, 298.15 K, ±0.014 eV):

isomer,ΔH relative to the lowest isomer listed (eV)
CC(C)(C)[C@@]1(/N=C/c2ccccc2CCO)CN[C@@H](C(F)F)S1,0.091
CC(C)(C)[C@@]1(/N=C\c2ccccc2CCO)CN[C@@H](C(F)F)S1,0.592
CC(C)(C)[C@@]1(/N=C/c2ccccc2CCO)CN[C@H](C(F)F)S1,0.000